Calculated torsional profiles (isolated molecules, the rest relaxed at each angle, atoms numbered as in the SMILES, hydrogens last, machine-learned potential, ±0.1 kcal/mol)

**C=C(Cl)[C@@H]1CO1**

C1-C2-C4-C5 angle (degrees): energy (kcal/mol)
- -165: 0.7
- -150: 0.5
- -135: 0.9
- -120: 2.1
- -105: 3.6
- -90: 4.5
- -75: 4.0
- -60: 3.1
- -45: 2.4
- -30: 2.3
- -15: 2.7
- 0: 3.2
- 15: 3.2
- 30: 2.3
- 45: 1.1
- 60: 0.3
- 75: 0.0
- 90: 0.4
- 105: 1.5
- 120: 2.8
- 135: 3.9
- 150: 3.9
- 165: 2.7
- 180: 1.5

**CN(C)CCF**

C1-N2-C4-C5 angle (degrees): energy (kcal/mol)
- -165: 0.0
- -150: 0.2
- -135: 0.8
- -120: 1.5
- -105: 1.1
- -90: 0.3
- -75: 0.0
- -60: 0.3
- -45: 1.4
- -30: 3.3
- -15: 5.4
- 0: 6.7
- 15: 5.4
- 30: 3.3
- 45: 1.4
- 60: 0.3
- 75: 0.0
- 90: 0.3
- 105: 1.1
- 120: 1.5
- 135: 0.8
- 150: 0.2
- 165: 0.0
- 180: 0.4

**CC(=O)[C@@H]1COC1=O**

C1-C2-C4-C5 angle (degrees): energy (kcal/mol)
- -165: 0.9
- -150: 1.9
- -135: 2.8
- -120: 3.5
- -105: 3.9
- -90: 4.3
- -75: 4.6
- -60: 5.1
- -45: 5.3
- -30: 5.3
- -15: 4.9
- 0: 4.2
- 15: 3.5
- 30: 3.1
- 45: 2.9
- 60: 2.5
- 75: 2.4
- 90: 2.6
- 105: 2.5
- 120: 2.1
- 135: 1.3
- 150: 0.5
- 165: 0.0
- 180: 0.2